Reaction energies (computed, gas phase, 298.15 K, ±2 kJ/mol)

| reaction | reaction enthalpy (kJ/mol) | ΔG (kJ/mol) |
| --- | --- | --- |
| C#CCSCBr + hydrogen peroxide (OO) -> C#CCS(=O)CBr + water (O) | -207 | -201 |
| C#CCSCBr + chlorine (ClCl) -> C#CCSC(Cl)Br + hydrogen chloride (Cl) | -98 | -96 |
| C#CCSCBr + hydrogen chloride (Cl) -> C#CCSCCl + hydrogen bromide (Br) | 10 | 10 |
| C#CCSCBr + hydrogen ([H][H]) -> C=CCSCBr | -180 | -142 |
| C#CCSCBr + ammonia (N) -> C#CCSCN + hydrogen bromide (Br) | 14 | 15 |
| C#CCSCBr + methane (C) -> acetylene (C#C) + CCSCBr | 24 | 23 |
| C#CCSCBr + chlorine (ClCl) -> C#CC(Cl)SCBr + hydrogen chloride (Cl) | -102 | -100 |
| C#CCSCBr + methane (C) -> propyne (C#CC) + CSCBr | 5 | -1 |